Reaction energies (calculated, isolated molecules, 298.15 K, from a machine-learned potential, ±3 kJ/mol)

reaction: heat of reaction (kJ/mol)
- C=CCCCCSC + water, O = CSCCCCCCO: -39.0
- CCCCCCO + dimethyl sulfide, CSC = CSCCCCCCO + methane, C: -19.2
- CS(=O)CCCCCF + water, O = CSCCCCCF + hydrogen peroxide, OO: 219.8
- CSCCC(Cl)CCF + hydrogen chloride, Cl = CSCCCCCF + chlorine, ClCl: 132.3
- CSCCCCCOC(=O)CCl + hydrogen chloride, Cl = CSCCCCCOC(C)=O + chlorine, ClCl: 97.2
- CCCCOC(C)=O + CCSC = CSCCCCCOC(C)=O + methane, C: -11.5
- CSCCC(Cl)CCS(C)(=O)=O + hydrogen chloride, Cl = CSCCCCCS(C)(=O)=O + chlorine, ClCl: 131.5
- CS(=O)CCCCCS(C)(=O)=O + water, O = CSCCCCCS(C)(=O)=O + hydrogen peroxide, OO: 230.1
- CCCCCSC + dimethyl sulfide, CSC = CSCCCCCSC + methane, C: -13.9
- CCCCSC + CCSC = CSCCCCCSC + methane, C: -12.3
- CCCC[N+](=O)[O-] + CCSC = CSCCCCC[N+](=O)[O-] + methane, C: -12.0
- CSCCCCC(Cl)[N+](=O)[O-] + hydrogen chloride, Cl = CSCCCCC[N+](=O)[O-] + chlorine, ClCl: 106.5